Tautomeric equilibria, computed (gas phase, 298.15 K, ±1.7 to 4 kJ/mol)

tautomer A: tautomer B | ΔH (A to B) (kJ/mol) | ΔG (A to B) (kJ/mol)
COc1cc(C(N)=O)cc(O)c1CC(O)NN: COC1=CC(C(=N)O)=CC(=O)C1CC(O)NN | 142.0 | 141.5
COc1cc(C(N)=O)cc(O)c1CC(O)NN: COc1cc(C(=N)O)cc(O)c1CC(O)NN | 55.2 | 53.5
COc1cc(C(N)=O)cc(O)c1CC(O)NN: COC1=CC(=C(N)O)CC(=O)C1=CC(O)NN | 187.5 | 183.9
COc1cc(C(N)=O)cc(O)c1CC(O)NN: COC1=CC(C(N)=O)CC(=O)C1=CC(O)NN | 112.5 | 107.5
COc1cc(C)c(O)[nH]1: COC1=NC(O)=C(C)C1 | -22.0 | -17.2
COc1cc(C)c(O)[nH]1: COC1=CC(C)C(O)=N1 | -10.7 | -3.0
COc1cc(C)c(O)[nH]1: COC1=CC(C)C(=O)N1 | -57.2 | -52.0
COc1cc(C)c(O)[nH]1: COC1=NC(=O)C(C)C1 | -88.6 | -82.4
COc1cc(C)cc(CCO)n1: COC1=CC(C)=CC(=CCO)N1 | 105.2 | 105.2
COc1cc(C=NO)cnn1: COc1cc(CN=O)cnn1 | 76.6 | 74.7
COc1cc(C=NO)cnn1: COC1=CC(=CN=O)C=NN1 | 86.2 | 87.1
COc1cc(CCO)nc(Cl)n1: COC1=CC(=CCO)NC(Cl)=N1 | 93.0 | 90.3
COc1cc(CCO)nc(Cl)n1: COC1=CC(=CCO)N=C(Cl)N1 | 111.6 | 106.9
COc1cc(CN)cc(Br)c1C=NO: COc1cc(CN)cc(Br)c1CN=O | 54.2 | 53.5
COc1cc(CNc2nnc[nH]2)cc(N)c1C(C)C: COc1cc(CN=c2[nH]cn[nH]2)cc(N)c1C(C)C | 29.1 | 28.3
COc1cc(CNc2nnc[nH]2)cc(N)c1C(C)C: COc1cc(CNc2ncn[nH]2)cc(N)c1C(C)C | -27.6 | -27.5
COc1cc(CNc2nnc[nH]2)cc(N)c1C(C)C: COc1cc(CN=c2nc[nH][nH]2)cc(N)c1C(C)C | 75.9 | 77.0
COc1cc(CNc2nnc[nH]2)cc(N)c1C(C)C: COc1cc(CNc2nc[nH]n2)cc(N)c1C(C)C | -20.1 | -20.9
COc1cc(Cl)c(Cc2ccc3nnn(CCO)c3c2)c(NN)n1: COc1cc(Cl)c(Cc2ccc3nnn(CCO)c3c2)c(=NN)[nH]1 | 50.0 | 48.5
COc1cc(NC(C)=O)c(C=O)cc1C(=O)O: C=C(O)N=C1C=C(OC)C(C(=O)O)=CC1C=O | 252.0 | 249.9
COc1cc(NC(C)=O)c(C=O)cc1C(=O)O: C=C(O)N=C1C=C(OC)C(C(=O)O)C=C1C=O | 229.2 | 226.6
COc1cc(NC(C)=O)c(C=O)cc1C(=O)O: C=C(O)N=C1C=C(OC)C(=C(O)O)C=C1C=O | 241.8 | 242.9
COc1cc(NC(C)=O)c(C=O)cc1C(=O)O: C=C(O)N=C1CC(OC)=C(C(=O)O)C=C1C=O | 240.0 | 238.2
COc1cc(NO)cc(C(O)c2cccc(C)c2)n1: COc1cc(=NO)cc(C(O)c2cccc(C)c2)[nH]1 | 35.4 | 34.2
COc1cc(O)c2c(CCC(F)(F)B(O)O)ncnc2c1: COc1cc2[nH]cnc(CCC(F)(F)B(O)O)c-2c(=O)c1 | 45.8 | 46.3
COc1cc(O)c2c(CCC(F)(F)B(O)O)ncnc2c1: COC1=CC2=C(C(=O)C1)C(=CCC(F)(F)B(O)O)N=CN2 | 97.1 | 89.3
COc1cc(O)c2c(CCC(F)(F)B(O)O)ncnc2c1: COC1=CC2=C(C(=O)C1)C(=CCC(F)(F)B(O)O)NC=N2 | 78.8 | 74.9
COc1cc(O)c2c(CCC(F)(F)B(O)O)ncnc2c1: COc1cc(O)c2c(c1)NC=NC2=CCC(F)(F)B(O)O | 42.0 | 40.9
COc1cc(O)ccc1C#Cc1cc(N)cc(N)c1: COC1=C(C#Cc2cc(N)cc(N)c2)C=CC(=O)C1 | 68.8 | 65.2